Reaction thermochemistry, calculated (isolated molecules, 298.15 K, from a machine-learned potential, ±0.6 kcal/mol):

reaction: heat of reaction (kcal/mol), ΔG (kcal/mol), log10 K
CSCC(=O)NCN + O = CSCC(=O)O + NCN: 9.1, 8.0, -5.8
CSCC(=O)NCN + ClCl = NCNC(=O)CSCCl + Cl: -24.6, -24.0, 17.6
CSCC(=O)NCN + ClCl = CSC(Cl)C(=O)NCN + Cl: -25.2, -24.7, 18.1
CSCC(=O)NCN + C = CCSC + NCNC=O: 10.2, 7.8, -5.7
C=Cc1cccnc1N + [H][H] = CCc1cccnc1N: -28.4, -19.6, 14.4
C=Cc1cccnc1N + O[N+](=O)[O-] = C=Cc1c([N+](=O)[O-])ccnc1N + O: -24.7, -23.7, 17.3
C=Cc1cccnc1N + Br = Nc1ncccc1CCBr: -15.5, -5.0, 3.6
C=Cc1cccnc1N + BrBr = Nc1ncccc1C(Br)CBr: -27.5, -15.8, 11.6
OCC=CC1CO1 = O=CC=CC1CO1 + [H][H]: 14.4, 5.9, -4.4
OCC=CC1CO1 + O = OCCC(O)C1CO1: -12.6, -0.2, 0.1
OCC=CC1CO1 + BrBr = OCC(Br)C(Br)C1CO1: -29.7, -17.1, 12.5
OCC=CC1CO1 + Br = OCCC(Br)C1CO1: -18.2, -6.7, 4.9
NC(=O)n1ncnn1 + ClCl = NC(=O)n1nnc(Cl)n1 + Cl: -24.5, -24.0, 17.6
NC(=O)n1ncnn1 + O = N + O=C(O)n1ncnn1: 6.9, 7.5, -5.5
NC(=O)n1ncnn1 + O[N+](=O)[O-] = NC(=O)n1nnc([N+](=O)[O-])n1 + O: -16.8, -15.5, 11.4
C#CCOC(=O)CC=C + Cl = C#CCOC(=O)CCCCl: -16.4, -5.0, 3.6
C#CCOC(=O)CC=C + O = C#CCOC(=O)CCCO: -10.6, 1.5, -1.1
C#CCOC(=O)CC=C + ClCl = C#CCOC(=O)C(Cl)C=C + Cl: -25.3, -24.5, 18.0
C#CCOC(=O)CC=C + O = C#CCOC(=O)CC(C)O: -15.4, -3.3, 2.4
N#CCOCCCl + ClCl = N#CCOC(Cl)CCl + Cl: -32.2, -31.3, 23.0
N#CCOCCCl + O = NC(=O)COCCCl: -22.8, -11.1, 8.2
N#CCOCCCl + O = N#CCOCCO + Cl: 4.0, 4.5, -3.3
N#CCOCCCl + C = C#N + CCOCCCl: 4.1, 3.3, -2.4
Nc1ccc(Br)cn1 + O[N+](=O)[O-] = Nc1ccc(Br)c([N+](=O)[O-])n1 + O: -24.2, -23.2, 17.0
Nc1ccc(Br)cn1 + ClCl = Nc1cc(Cl)c(Br)cn1 + Cl: -27.7, -27.1, 19.9
Nc1ccc(Br)cn1 + O[N+](=O)[O-] = Nc1ncc(Br)cc1[N+](=O)[O-] + O: -30.1, -28.9, 21.2
Nc1ccc(Br)cn1 + Cl = Nc1ccc(Cl)cn1 + Br: 1.3, 1.3, -1.0
C=C=CCC1CC1 + C=CC=C = C=C1CC=CCC1CC1CC1: -51.2, -36.0, 26.4
C=C=CCC1CC1 + [H][H] = CC=CCC1CC1: -41.2, -32.5, 23.8
C=C=CCC1CC1 + C = C=C=C + CCC1CC1: 4.0, 3.3, -2.5
C=C=CCC1CC1 + Br = BrCC=CCC1CC1: -27.6, -16.8, 12.3